Conformers, computed (isolated molecules, atoms numbered as in the SMILES, hydrogens last, from a machine-learned potential, ±0.1 kcal/mol)

OB(O)[C@@H]1CCC[C@@H]2COCCCC[C@]21Sc1ccccc1

conformer	shape	energy above the lowest (kcal/mol)
1	H23-O1-B2-O3 4°; O1-B2-O3-H24 179°; O1-B2-C4-C5 -175°; C14-C15-S16-C17 53°; C15-S16-C17-C18 102°; B2 on C4 equatorial; C9 on C8 equatorial; C14 on C15 equatorial; S16 on C15 axial	0.00
2	H23-O1-B2-O3 5°; O1-B2-O3-H24 -8°; O1-B2-C4-C5 -162°; C14-C15-S16-C17 71°; C15-S16-C17-C18 122°; B2 on C4 equatorial; C9 on C8 equatorial; C14 on C15 equatorial; S16 on C15 axial	2.78
3	H23-O1-B2-O3 6°; O1-B2-O3-H24 -7°; O1-B2-C4-C5 -168°; C14-C15-S16-C17 67°; C15-S16-C17-C18 115°; B2 on C4 equatorial; C9 on C8 equatorial; C14 on C15 equatorial; S16 on C15 axial	2.92
4	H23-O1-B2-O3 -3°; O1-B2-O3-H24 8°; O1-B2-C4-C5 -3°; C14-C15-S16-C17 58°; C15-S16-C17-C18 -81°; B2 on C4 equatorial; C9 on C8 equatorial; C14 on C15 equatorial; S16 on C15 axial	3.88
5	H23-O1-B2-O3 -10°; O1-B2-O3-H24 5°; O1-B2-C4-C5 17°; C14-C15-S16-C17 69°; C15-S16-C17-C18 123°; B2 on C4 equatorial; C9 on C8 equatorial; C14 on C15 equatorial; S16 on C15 axial	4.30

OB(O)[C@@H]1CCCC[C@@H]1C#CN1CC[C@@H]2CCC[C@@H]2C1

conformer	shape	energy above the lowest (kcal/mol)
1	H21-O1-B2-O3 178°; O1-B2-O3-H22 -1°; O1-B2-C4-C5 99°; B2 on C4 equatorial; C10 on C9 axial	0.00
2	H21-O1-B2-O3 177°; O1-B2-O3-H22 179°; O1-B2-C4-C5 99°; B2 on C4 equatorial; C10 on C9 axial	1.90
3	H21-O1-B2-O3 179°; O1-B2-O3-H22 177°; O1-B2-C4-C5 -81°; B2 on C4 equatorial; C10 on C9 axial	2.36
4	H21-O1-B2-O3 178°; O1-B2-O3-H22 179°; O1-B2-C4-C5 97°; B2 on C4 equatorial; C10 on C9 axial	2.39
5	H21-O1-B2-O3 3°; O1-B2-O3-H22 -1°; O1-B2-C4-C5 178°; B2 on C4 equatorial; C10 on C9 axial	4.97

OB(O)[C@@H]1CCCC[C@@H]1C#CN1CC[C@@H]2CCC[C@H]2C1

conformer	shape	energy above the lowest (kcal/mol)
1	H21-O1-B2-O3 1°; O1-B2-O3-H22 -179°; O1-B2-C4-C5 -28°; B2 on C4 axial; C10 on C9 equatorial	0.00
2	H21-O1-B2-O3 177°; O1-B2-O3-H22 179°; O1-B2-C4-C5 99°; B2 on C4 equatorial; C10 on C9 axial	2.64
3	H21-O1-B2-O3 0°; O1-B2-O3-H22 3°; O1-B2-C4-C5 -1°; B2 on C4 equatorial; C10 on C9 axial	5.74

OB(O)[C@@H]1CCCC[C@@H]1F

conformer	shape	energy above the lowest (kcal/mol)
1	H11-O1-B2-O3 -180°; O1-B2-O3-H12 1°; O1-B2-C4-C5 158°; B2 on C4 axial; F10 on C9 equatorial	0.00
2	H11-O1-B2-O3 2°; O1-B2-O3-H12 -178°; O1-B2-C4-C5 -178°; B2 on C4 equatorial; F10 on C9 axial	2.11
3	H11-O1-B2-O3 -179°; O1-B2-O3-H12 -179°; O1-B2-C4-C5 -27°; B2 on C4 axial; F10 on C9 equatorial	3.10
4	H11-O1-B2-O3 -1°; O1-B2-O3-H12 2°; O1-B2-C4-C5 -6°; B2 on C4 equatorial; F10 on C9 axial	5.08

OB(O)[C@@H]1CCCC[C@H]1F

conformer	shape	energy above the lowest (kcal/mol)
1	H11-O1-B2-O3 -1°; O1-B2-O3-H12 -179°; O1-B2-C4-C5 153°; B2 on C4 axial; F10 on C9 axial	0.00
2	H11-O1-B2-O3 179°; O1-B2-O3-H12 -178°; O1-B2-C4-C5 161°; B2 on C4 equatorial; F10 on C9 equatorial	0.46
3	H11-O1-B2-O3 -2°; O1-B2-O3-H12 1°; O1-B2-C4-C5 74°; B2 on C4 equatorial; F10 on C9 equatorial	2.66
4	H11-O1-B2-O3 1°; O1-B2-O3-H12 -2°; O1-B2-C4-C5 -31°; B2 on C4 axial; F10 on C9 axial	2.82

OB(O)[C@@H]1CCCC[C@H]2CCC[C@@H]21

conformer	shape	energy above the lowest (kcal/mol)
1	H14-O1-B2-O3 0°; O1-B2-O3-H15 180°; O1-B2-C4-C5 55°	0.00
2	H14-O1-B2-O3 -179°; O1-B2-O3-H15 0°; O1-B2-C4-C5 -5°	0.66
3	H14-O1-B2-O3 0°; O1-B2-O3-H15 0°; O1-B2-C4-C5 -124°	2.96
4	H14-O1-B2-O3 0°; O1-B2-O3-H15 1°; O1-B2-C4-C5 163°	3.78